Reaction enthalpies from bond strengths, calculated (isolated molecules, 298.15 K, bond dissociation enthalpies in kJ/mol, ±1.9 kJ/mol):

COCC(Br)CO + O → COC(O)C(Br)CO + [H][H]: ΔH 47 kJ/mol
  broken: C-H in COCC(Br)CO 381, O-H in O 496
  formed: C-O in COC(O)C(Br)CO 395, H-H in [H][H] 435